# Acidities, computed (isolated molecules, 298.15 K, ±0.5 kcal/mol)

## O=CC1CCCC(CO)N1

ion formed          atom  deprotonation enthalpy (kcal/mol)
O=C[C-]1CCCC(CO)N1  C     354.9
O=CC1CCCC(C[O-])N1  O     366.5
O=CC1CCCC(CO)[N-]1  N     367.8

## O=CC1CCCC(c2ccccc2)N1

ion formed                atom  deprotonation enthalpy (kcal/mol)
O=C[C-]1CCCC(c2ccccc2)N1  C     356.6
O=CC1CCCC(c2ccccc2)[N-]1  N     371.6

## O=[N+]([O-])C1CCCC(C(F)(F)F)N1

ion formed                         atom  deprotonation enthalpy (kcal/mol)
O=[N+]([O-])[C-]1CCCC(C(F)(F)F)N1  C     350.0

## O=[N+]([O-])C1CCCC(CO)N1

ion formed                   atom  deprotonation enthalpy (kcal/mol)
O=[N+]([O-])[C-]1CCCC(CO)N1  C     351.6
O=[N+]([O-])C1CCCC(C[O-])N1  O     364.9

## O=[N+]([O-])C1CCCC(Cl)N1

ion formed                   atom  deprotonation enthalpy (kcal/mol)
O=[N+]([O-])[C-]1CCCC(Cl)N1  C     351.1

## O=[N+]([O-])C1CCCC(O)N1

ion formed                  atom  deprotonation enthalpy (kcal/mol)
O=[N+]([O-])[C-]1CCCC(O)N1  C     349.6
O=[N+]([O-])C1CCCC([O-])N1  O     359.4

## O=[N+]([O-])C1CCCC(S)N1

ion formed                  atom  deprotonation enthalpy (kcal/mol)
O=[N+]([O-])C1CCCC([S-])N1  S     341.5
O=[N+]([O-])[C-]1CCCC(S)N1  C     350.6